Computed effects of one substituent (isolated molecules, 298.15 K, ±0.02 eV)

Bond dissociation enthalpy

substituent        molecule                   product                           bond dissociation enthalpy (eV)
diazomethyl        CC(C)CNC(=O)CC=[N+]=[N-]   CC(C)CN[C]=O + [CH2]C=[N+]=[N-]   2.975
vinyl              C=CCC(=O)NCC(C)C           [CH2]C=C + CC(C)CN[C]=O           3.155
ethynyl            C#CCC(=O)NCC(C)C           C#C[CH2] + CC(C)CN[C]=O           3.360
cyano              CC(C)CNC(=O)CC#N           CC(C)CN[C]=O + [CH2]C#N           3.502
formyl             CC(C)CNC(=O)CC=O           CC(C)CN[C]=O + [CH2]C=O           3.522
methylthio         CSCC(=O)NCC(C)C            [CH2]SC + CC(C)CN[C]=O            3.547
acetyl             CC(=O)CC(=O)NCC(C)C        [CH2]C(C)=O + CC(C)CN[C]=O        3.610
acetamido          CC(=O)NCC(=O)NCC(C)C       [CH2]NC(C)=O + CC(C)CN[C]=O       3.635
nitro              CC(C)CNC(=O)C[N+](=O)[O-]  CC(C)CN[C]=O + [CH2][N+](=O)[O-]  3.731
carbamoyl          CC(C)CNC(=O)CC(N)=O        CC(C)CN[C]=O + [CH2]C(N)=O        3.768
bromo              CC(C)CNC(=O)CBr            CC(C)CN[C]=O + [CH2]Br            3.773
oxiranyl           CC(C)CNC(=O)CC1CO1         CC(C)CN[C]=O + [CH2]C1CO1         3.773
methyl             CCC(=O)NCC(C)C             [CH2]C + CC(C)CN[C]=O             3.775
methylsulfonyloxy  CC(C)CNC(=O)COS(C)(=O)=O   CC(C)CN[C]=O + [CH2]OS(C)(=O)=O   3.830
trifluoromethyl    CC(C)CNC(=O)CC(F)(F)F      CC(C)CN[C]=O + [CH2]C(F)(F)F      3.844
propargyl          C#CCCC(=O)NCC(C)C          C#CC[CH2] + CC(C)CN[C]=O          3.865
aminomethyl        CC(C)CNC(=O)CCN            CC(C)CN[C]=O + [CH2]CN            3.918
hydroxymethyl      CC(C)CNC(=O)CCO            CC(C)CN[C]=O + [CH2]CO            3.942
methylsulfonyl     CC(C)CNC(=O)CS(C)(=O)=O    CC(C)CN[C]=O + [CH2]S(C)(=O)=O    4.000
sulfooxy           CC(C)CNC(=O)COS(=O)(=O)O   CC(C)CN[C]=O + [CH2]OS(=O)(=O)O   4.057

Proton affinity

substituent      molecule          product                proton affinity (eV)
H                CC(C)CO           CC(C)C[OH2+]           8.171
trifluoromethyl  CC(CO)CC(F)(F)F   CC(C[OH2+])CC(F)(F)F   8.207
chloro           CC(CO)CCl         CC(C[OH2+])CCl         8.400
cyanomethyl      CC(CO)CCC#N       CC(C[OH2+])CCC#N       8.567
vinyl            C=CCC(C)CO        C=CCC(C)C[OH2+]        8.586
allyl            C=CCCC(C)CO       C=CCCC(C)C[OH2+]       8.642
mercapto         CC(CO)CS          CC(C[OH2+])CS          8.665
benzyl           CC(CO)CCc1ccccc1  CC(C[OH2+])CCc1ccccc1  8.819

substituent   molecule                 product                      proton affinity (eV)
nitro         O=C(S)C(=O)[N+](=O)[O-]  O=C(S)C(=[OH+])[N+](=O)[O-]  6.751
H             O=CC(=O)S                O=C(S)C=[OH+]                7.499
silyl         O=C([SiH3])C(=O)S        O=C(S)C(=[OH+])[SiH3]        7.643
fluoromethyl  O=C(S)C(=O)CF            O=C(S)C(=[OH+])CF            7.656
mercapto      O=C(S)C(=O)S             O=C(S)C(=[OH+])S             7.836
vinyl         C=CC(=O)C(=O)S           C=CC(=[OH+])C(=O)S           7.989
tert-butyl    CC(C)(C)C(=O)C(=O)S      CC(C)(C)C(=[OH+])C(=O)S      8.040